# Calculated proton affinity by substituent (isolated molecules, 298.15 K, ±2 kJ/mol)

substituent        molecule          product                proton affinity (kJ/mol)
hydroxy            OCC(O)CC(F)F      OC(C[OH2+])CC(F)F      802.0
H                  OCCCC(F)F         [OH2+]CCCC(F)F         812.4
cyclopropyl        OCC(CC(F)F)C1CC1  [OH2+]CC(CC(F)F)C1CC1  815.6
methoxy            COC(CO)CC(F)F     COC(C[OH2+])CC(F)F     825.1
formyl             O=CC(CO)CC(F)F    O=CC(C[OH2+])CC(F)F    836.1
dimethylphosphino  CP(C)C(CO)CC(F)F  CP(C)C(C[OH2+])CC(F)F  841.7